Conformers of C[C@@H]1C[C@H]2CCCO[C@@H]2[C@H]1C[C@]1(C(=O)O)[C@@H](B(O)OC=O)C[C@@H]1F, calculated (isolated molecules, atoms numbered as in the SMILES, hydrogens last, ±0.1 kcal/mol)

conformer	shape	energy above the lowest (kcal/mol)
1	C9-C10-C11-C12 -67°; C10-C11-C12-C13 -53°; C11-C12-C13-O14 132°; C12-C13-O15-H42 -177°; C12-C16-B17-O18 90°; C3 on C4 equatorial; C10 on C9 equatorial; hydrogen bond O18-H···O21 1.90 Å	0.00
2	C9-C10-C11-C12 -60°; C10-C11-C12-C13 -55°; C11-C12-C13-O14 -7°; C12-C13-O15-H42 179°; C12-C16-B17-O18 -43°; C3 on C4 equatorial; C10 on C9 equatorial; hydrogen bond O18-H···O21 1.91 Å	1.36
3	C9-C10-C11-C12 -83°; C10-C11-C12-C13 68°; C11-C12-C13-O14 -135°; C12-C13-O15-H42 -176°; C12-C16-B17-O18 124°	6.50
4	C9-C10-C11-C12 -64°; C10-C11-C12-C13 75°; C11-C12-C13-O14 29°; C12-C13-O15-H42 -177°; C12-C16-B17-O18 98°	8.45
5	C9-C10-C11-C12 -165°; C10-C11-C12-C13 59°; C11-C12-C13-O14 73°; C12-C13-O15-H42 178°; C12-C16-B17-O18 62°; C3 on C4 equatorial; C10 on C9 equatorial	8.82